Heats of reaction, computed (isolated molecules, 298.15 K, ±0.03 eV)

| reaction | type | reaction enthalpy (eV) |
| --- | --- | --- |
| CN(C)c1cc2ccccc2o1 + chlorine, ClCl -> CN(CCl)c1cc2ccccc2o1 + hydrogen chloride, Cl | chlorination of a saturated carbon | -1.402 |
| CN(C)c1cc2ccccc2o1 + nitric acid, O[N+](=O)[O-] -> CN(C)c1cc2cccc([N+](=O)[O-])c2o1 + water, O | nitration of the aromatic ring with nitric acid | -1.193 |
| CN(C)c1cc2ccccc2o1 + nitric acid, O[N+](=O)[O-] -> CN(C)c1cc2c([N+](=O)[O-])cccc2o1 + water, O | nitration of the aromatic ring with nitric acid | -1.403 |
| CN(C)c1cc2ccccc2o1 + chlorine, ClCl -> CN(C)c1cc2cccc(Cl)c2o1 + hydrogen chloride, Cl | chlorination of the aromatic ring | -1.223 |
| CN(C)c1cc2ccccc2o1 + chlorine, ClCl -> CN(C)c1cc2c(Cl)cccc2o1 + hydrogen chloride, Cl | chlorination of the aromatic ring | -1.308 |